## Geometry and vibrations of CC(=O)O[C@@H](C[S@@](C)=O)N(C)C, C7H15NO3S, calculated (gas phase, Å, at the energy minimum)

27
C7H15NO3S
C -2.01 2.37 1.99
C -1.50 1.03 1.55
O -1.85 -0.04 2.00
O -0.58 1.16 0.57
C 0.01 -0.09 0.07
C -0.91 -0.63 -1.01
S -0.20 -1.97 -2.00
C 0.14 -3.09 -0.64
O -1.34 -2.54 -2.75
N 1.33 0.14 -0.37
C 2.23 0.49 0.72
C 1.46 1.07 -1.49
H -2.58 2.81 1.18
H -2.64 2.24 2.86
H -1.17 3.03 2.22
H 0.04 -0.77 0.92
H -1.18 0.15 -1.72
H -1.82 -1.03 -0.57
H 0.95 -2.70 -0.04
H -0.77 -3.22 -0.05
H 0.43 -4.03 -1.09
H 2.13 -0.23 1.52
H 2.02 1.49 1.12
H 3.26 0.47 0.36
H 2.51 1.11 -1.78
H 1.13 2.08 -1.23
H 0.90 0.72 -2.35

Frequencies (harmonic, cm-1): 44, 54, 58, 77, 82, 97, 124, 180, 219, 222, 237, 246, 274, 292, 313, 341, 381, 398, 459, 556, 579, 612, 642, 685, 782, 811, 894, 912, 949, 953, 987, 1028, 1049, 1072, 1077, 1109, 1121, 1154, 1166, 1193, 1256, 1273, 1280, 1327, 1353, 1386, 1413, 1424, 1446, 1461, 1468, 1478, 1480, 1483, 1488, 1494, 1510, 1512, 1529, 1790, 2994, 3004, 3044, 3066, 3069, 3085, 3101, 3110, 3128, 3133, 3141, 3141, 3152, 3159, 3181
Zero-point energy: 590.9 kJ/mol
Entropy at 298.15 K (vibrations below 60 cm^-1 counted as 60): 515.6 J/(mol K)
Rotational constants (GHz): 1.096, 0.528, 0.433